Calculated positions (Å) and forces (eV/Å, ±0.009), one bond to hydrogen stretched or pressed. Atoms in the order of the SMILES, hydrogens last

molecule                           bond    relaxed length (Å)  length (Å)  force on H, away from its neighbour (eV/Å)  energy above the relaxed shape (eV)
O=C(Cc1ccc(F)cc1)[C@@H](O)c1cccs1  C9–H22  1.078               0.948       6.794                                       0.389
C=C[C@@H](OC(C)=O)N(C)C            C9–H18  1.088               1.197       -2.689                                      0.163
Cc1ccc(/C=C\[C@@H](O)C(C)C)cc1     C1–H17  1.088               1.306       -3.980                                      0.530
CS/C=C(\C)c1ccc([N+](=O)[O-])cc1   C7–H22  1.079               1.187       -2.803                                      0.167

# O=C(Cc1ccc(F)cc1)[C@@H](O)c1cccs1

28
positions, forces
O -2.336 2.069 -0.113 -0.021 0.004 -0.010
C -1.175 1.895 0.184 0.024 0.003 0.024
C -0.084 1.794 -0.856 -0.020 0.002 0.008
C -0.032 0.391 -1.423 0.076 0.013 0.025
C -1.136 -0.139 -2.090 -0.029 -0.031 -0.012
C -1.111 -1.437 -2.585 0.019 -0.013 -0.002
C 0.036 -2.190 -2.404 -0.110 0.115 0.002
F 0.066 -3.448 -2.878 0.018 0.005 0.010
C 1.150 -1.696 -1.754 -5.344 3.771 -0.770
C 1.106 -0.395 -1.264 -0.133 0.022 -0.048
C -0.799 1.758 1.662 -0.002 -0.018 -0.027
O -1.955 1.816 2.445 -0.033 0.004 0.001
C -0.017 0.504 1.908 0.050 -0.011 -0.005
C 1.325 0.394 2.156 -0.076 0.002 -0.005
C 1.755 -0.956 2.261 0.028 0.001 -0.005
C 0.727 -1.838 2.088 -0.017 -0.030 -0.003
S -0.760 -1.042 1.808 0.003 0.014 0.006
H -0.320 2.513 -1.640 -0.001 0.005 -0.010
H 0.879 2.048 -0.417 0.000 -0.003 0.002
H -2.028 0.460 -2.207 0.001 0.005 0.000
H -1.958 -1.864 -3.099 -0.011 0.003 -0.005
H 1.917 -2.243 -1.646 5.511 -3.894 0.789
H 1.961 0.001 -0.735 0.017 0.000 0.010
H -0.133 2.601 1.888 0.004 0.007 0.004
H -2.680 1.998 1.828 0.023 -0.001 0.011
H 1.971 1.252 2.268 0.016 0.013 0.005
H 2.770 -1.257 2.469 0.004 -0.004 0.005
H 0.760 -2.914 2.135 0.002 0.015 0.005

# C=C[C@@H](OC(C)=O)N(C)C

23
positions, forces
C 0.521 2.134 -1.746 -0.029 -0.005 0.024
C 1.275 1.227 -1.132 -0.033 -0.003 -0.006
C 0.830 0.338 -0.010 0.001 0.026 0.032
O -0.608 0.516 0.168 0.006 0.003 -0.030
C -1.056 0.730 1.420 0.014 -0.004 0.039
C -2.551 0.864 1.426 -0.004 -0.033 -0.002
O -0.352 0.802 2.394 -0.012 0.014 -0.012
N 1.174 -1.026 -0.243 0.053 0.038 0.117
C 0.965 -1.866 0.924 1.078 1.009 1.858
C 0.554 -1.605 -1.424 -0.010 -0.033 -0.005
H -0.517 2.275 -1.481 0.023 -0.005 -0.008
H 0.933 2.752 -2.529 0.009 0.008 -0.013
H 2.312 1.091 -1.409 0.025 -0.001 -0.005
H 1.301 0.646 0.923 -0.007 -0.011 -0.023
H -2.892 1.069 2.434 -0.001 0.000 0.003
H -2.999 -0.058 1.059 0.008 0.017 0.004
H -2.850 1.666 0.755 -0.007 0.011 -0.007
H 1.490 -1.370 1.879 -1.188 -1.123 -2.135
H 1.409 -2.843 0.741 0.055 0.031 0.064
H -0.099 -2.013 1.151 0.025 0.056 0.090
H 0.725 -0.965 -2.287 0.004 -0.002 0.017
H -0.527 -1.743 -1.303 0.000 -0.001 -0.003
H 1.007 -2.576 -1.617 -0.008 0.009 0.003

# Cc1ccc(/C=C\[C@@H](O)C(C)C)cc1

32
positions, forces
C -3.023 -2.104 -3.299 0.033 0.637 -3.309
C -1.786 -1.547 -2.655 0.025 0.083 -0.264
C -0.972 -0.632 -3.320 0.044 0.030 0.022
C 0.166 -0.115 -2.714 -0.028 -0.018 0.023
C 0.522 -0.479 -1.412 -0.018 -0.014 -0.003
C 1.741 0.100 -0.827 -0.002 -0.001 0.030
C 1.980 0.417 0.454 0.012 -0.003 -0.023
C 1.040 0.260 1.608 0.005 0.017 -0.001
O 1.363 -0.925 2.349 -0.003 -0.001 0.024
C 1.110 1.441 2.568 -0.025 -0.005 -0.013
C 0.710 2.726 1.853 0.007 -0.012 0.018
C 0.218 1.200 3.779 -0.004 0.028 -0.002
C -0.287 -1.412 -0.752 0.029 0.038 -0.018
C -1.418 -1.932 -1.366 -0.055 -0.054 0.015
H -3.919 -1.650 -2.873 -0.017 0.051 -0.199
H -3.094 -3.179 -3.144 0.000 -0.008 -0.190
H -3.029 -1.872 -4.584 -0.008 -0.718 3.915
H -1.225 -0.327 -4.327 -0.009 -0.017 0.003
H 0.787 0.588 -3.253 0.007 0.003 -0.008
H 2.526 0.317 -1.544 0.006 0.002 -0.007
H 2.955 0.828 0.701 -0.006 0.005 -0.002
H 0.011 0.183 1.240 -0.002 0.000 -0.002
H 1.760 -1.549 1.739 0.010 -0.015 -0.012
H 2.148 1.521 2.904 0.001 0.003 0.000
H 1.351 2.934 0.998 0.010 0.004 -0.011
H 0.767 3.574 2.535 -0.006 0.005 0.003
H -0.317 2.657 1.492 -0.004 -0.002 -0.002
H -0.822 1.090 3.464 0.005 0.000 0.005
H 0.271 2.045 4.465 0.002 -0.007 -0.003
H 0.509 0.300 4.312 0.000 -0.016 0.002
H -0.022 -1.756 0.238 -0.007 -0.008 0.002
H -2.019 -2.659 -0.836 -0.001 -0.006 0.006

# CS/C=C(\C)c1ccc([N+](=O)[O-])cc1

25
positions, forces
C 4.073 -1.401 -1.629 -0.013 -0.013 -0.008
S 2.447 -2.166 -1.749 0.006 0.010 0.005
C 1.511 -0.982 -0.876 -0.025 -0.027 -0.019
C 0.171 -1.023 -0.753 0.021 0.020 0.013
C -0.637 -2.130 -1.365 0.001 -0.016 -0.038
C -0.530 -0.003 0.048 -0.025 -0.144 -0.030
C -1.736 -0.319 0.685 -0.997 -2.358 -0.246
C -2.404 0.613 1.467 -0.058 -0.098 0.020
C -1.859 1.879 1.602 0.006 0.007 -0.023
N -2.557 2.870 2.423 -0.018 -0.050 0.004
O -3.596 2.526 2.969 -0.002 0.000 -0.005
O -2.058 3.982 2.516 0.020 0.046 0.001
C -0.678 2.240 0.969 0.013 0.011 0.011
C -0.025 1.297 0.193 -0.037 0.027 0.019
H 4.373 -1.301 -0.589 0.006 0.005 0.009
H 4.083 -0.433 -2.122 -0.002 0.013 -0.004
H 4.767 -2.065 -2.136 0.006 -0.008 -0.001
H 2.092 -0.213 -0.383 0.004 0.009 0.011
H -0.837 -2.923 -0.641 0.004 0.005 -0.011
H -0.103 -2.579 -2.202 0.000 0.007 0.014
H -1.594 -1.761 -1.730 0.011 -0.009 0.005
H -2.195 -1.408 0.573 1.074 2.574 0.278
H -3.327 0.372 1.970 -0.003 0.007 0.002
H -0.299 3.243 1.081 -0.002 -0.007 -0.006
H 0.875 1.584 -0.332 0.009 -0.010 -0.003